**Computed reaction enthalpies from bond strengths (isolated molecules, 298.15 K, bond dissociation enthalpies in kJ/mol, from a machine-learned potential, ±2 kJ/mol)**

CC(C)C(Br)CO + ClCl → Cl + CC(C)C(Br)C(O)Cl: ΔH -136 kJ/mol
  broken: H-C in CC(C)C(Br)CO 389, Cl-Cl in ClCl 242
  formed: H-Cl in Cl 431, C-Cl in CC(C)C(Br)C(O)Cl 336

CC(=O)CC(=O)C(O)C=O + ClCl → O=CC(O)C(=O)Cl + CC(=O)CCl: ΔH -81 kJ/mol
  broken: C-C in CC(=O)CC(=O)C(O)C=O 342, Cl-Cl in ClCl 242
  formed: C-Cl in O=CC(O)C(=O)Cl 346, C-Cl in CC(=O)CCl 319

ClC1CC(c2ccccc2)CO1 + CCl → Cc1ccccc1 + ClC1COC(Cl)C1: ΔH -1 kJ/mol
  broken: C-C in ClC1CC(c2ccccc2)CO1 422, C-Cl in CCl 350
  formed: C-C in Cc1ccccc1 431, C-Cl in ClC1COC(Cl)C1 342